**Bonds broken and formed, computed (isolated molecules, 298.15 K, bond dissociation enthalpies in kJ/mol, ±2 kJ/mol)**

C#Cc1coc(CC)n1 + S -> C#Cc1coc(S)n1 + CC
Broken: C-C in C#Cc1coc(CC)n1 472.2, S-H in S 380.5
Formed: C-S in C#Cc1coc(S)n1 393.4, C-H in CC 422.8
ΔH = 852.7 - 816.2 = 36.5 kJ/mol

COC(=O)CCCS + C -> CCCC(=O)OC + CS
Broken: C-C in COC(=O)CCCS 351.8, C-H in C 438.0
Formed: C-C in CCCC(=O)OC 375.5, C-H in CS 396.7
ΔH = 789.8 - 772.2 = 17.6 kJ/mol